**Computed conformers (isolated molecules, atoms numbered as in the SMILES, hydrogens last, ±0.1 kcal/mol)**

**COC/C=C/C=C\F**

conformer: shape, ΔE (kcal/mol)
1: C1-O2-C3-C4 70°; O2-C3-C4-C5 -122°; C4-C5-C6-C7 -180°, 0.00
2: C1-O2-C3-C4 -180°; O2-C3-C4-C5 0°; C4-C5-C6-C7 -180°, 0.20
3: C1-O2-C3-C4 178°; O2-C3-C4-C5 126°; C4-C5-C6-C7 -180°, 0.30
4: C1-O2-C3-C4 82°; O2-C3-C4-C5 9°; C4-C5-C6-C7 178°, 0.75
5: C1-O2-C3-C4 -76°; O2-C3-C4-C5 -120°; C4-C5-C6-C7 179°, 1.58

17
COC/C=C/C=C\F conformer 1, 0.00 kcal/mol
C -0.5655 0.9076 2.4223
O 0.3968 1.7581 1.8365
C 1.1815 1.0907 0.8649
C 0.4023 0.7493 -0.3652
C 0.2557 -0.4974 -0.8309
C -0.4988 -0.8176 -2.0283
C -0.6630 -2.0477 -2.5099
F -0.1221 -3.1174 -1.9046
H -1.2817 0.5372 1.6854
H -1.0902 1.4921 3.1719
H -0.0857 0.0496 2.9041
H 1.6231 0.1817 1.2908
H 1.9878 1.7826 0.6233
H -0.0686 1.5792 -0.8825
H 0.7180 -1.3227 -0.3023
H -0.9694 -0.0157 -2.5804
H -1.2202 -2.3095 -3.3951

17
COC/C=C/C=C\F conformer 2, 0.20 kcal/mol
C -2.8929 -1.0072 0.2117
O -1.5650 -0.5415 0.2611
C -1.0327 -0.3705 -1.0265
C 0.3730 0.1205 -0.9519
C 1.0330 0.3614 0.1862
C 2.4022 0.8413 0.2039
C 3.1045 1.0963 1.3056
F 2.5833 0.9241 2.5316
H -3.5388 -0.3032 -0.3217
H -3.2393 -1.1050 1.2359
H -2.9519 -1.9811 -0.2836
H -1.6434 0.3441 -1.5967
H -1.0639 -1.3206 -1.5790
H 0.8620 0.2828 -1.9068
H 0.5375 0.1963 1.1323
H 2.9101 1.0105 -0.7362
H 4.1224 1.4516 1.3341

17
COC/C=C/C=C\F conformer 3, 0.30 kcal/mol
C 2.9726 -1.5244 -0.4986
O 1.9784 -0.8701 0.2545
C 0.7182 -0.9563 -0.3793
C -0.2973 -0.2873 0.4791
C -1.1078 0.6833 0.0411
C -2.1085 1.3190 0.8773
C -2.9300 2.2840 0.4706
F -2.8993 2.7495 -0.7891
H 3.0879 -1.0637 -1.4845
H 2.7326 -2.5838 -0.6344
H 3.9061 -1.4359 0.0487
H 0.7520 -0.4824 -1.3676
H 0.4593 -2.0140 -0.5261
H -0.3621 -0.6294 1.5060
H -1.0265 1.0277 -0.9828
H -2.2032 1.0065 1.9081
H -3.6725 2.7773 1.0770

17
COC/C=C/C=C\F conformer 4, 0.75 kcal/mol
C -1.5296 -1.4459 -1.2906
O -0.1342 -1.4514 -1.5118
C 0.3580 -0.1783 -1.8531
C 0.5935 0.7196 -0.6742
C 0.5320 0.3201 0.6008
C 0.7772 1.2100 1.7202
C 0.6940 0.8533 3.0001
F 0.3661 -0.3983 3.3620
H -1.8132 -0.7368 -0.5098
H -2.0653 -1.1923 -2.2100
H -1.8072 -2.4489 -0.9804
H 1.3005 -0.3411 -2.3795
H -0.3220 0.3149 -2.5597
H 0.8425 1.7508 -0.9056
H 0.2910 -0.7118 0.8200
H 1.0440 2.2397 1.5244
H 0.8725 1.4963 3.8472

**COC/C=C\C=C/F**

1: C1-O2-C3-C4 71°; O2-C3-C4-C5 -121°; C4-C5-C6-C7 -179°, 0.00
2: C1-O2-C3-C4 -177°; O2-C3-C4-C5 -130°; C4-C5-C6-C7 -180°, 0.32
3: C1-O2-C3-C4 69°; O2-C3-C4-C5 33°; C4-C5-C6-C7 -180°, 0.45
4: C1-O2-C3-C4 -180°; O2-C3-C4-C5 -1°; C4-C5-C6-C7 -180°, 0.69
5: C1-O2-C3-C4 -78°; O2-C3-C4-C5 -127°; C4-C5-C6-C7 -179°, 1.64

17
COC/C=C\C=C/F conformer 1, 0.00 kcal/mol
C -1.7351 1.7172 -0.1100
O -1.1317 1.8099 1.1625
C -0.3323 0.6777 1.4553
C 0.9199 0.6491 0.6351
C 1.3075 -0.3174 -0.2119
C 0.5753 -1.5373 -0.5047
C 1.0087 -2.4770 -1.3434
F 2.1823 -2.3648 -1.9845
H -0.9907 1.6518 -0.9072
H -2.3299 2.6154 -0.2461
H -2.3888 0.8406 -0.1687
H -0.0786 0.7675 2.5111
H -0.9207 -0.2360 1.3273
H 1.5571 1.5182 0.7464
H 2.2480 -0.1961 -0.7330
H -0.3807 -1.7286 -0.0408
H 0.4897 -3.3902 -1.5874

17
COC/C=C\C=C/F conformer 2, 0.32 kcal/mol
C 0.3201 -0.0739 3.1323
O 0.6633 0.5773 1.9316
C 0.5806 -0.3030 0.8293
C 1.0244 0.4348 -0.3874
C 0.3780 0.5066 -1.5602
C -0.8996 -0.1125 -1.8662
C -1.5084 -0.0166 -3.0468
F -0.9690 0.6676 -4.0680
H -0.7060 -0.4534 3.0969
H 0.4040 0.6553 3.9323
H 0.9952 -0.9115 3.3346
H 1.2370 -1.1671 1.0029
H -0.4409 -0.6838 0.7304
H 1.9693 0.9529 -0.2829
H 0.8331 1.0735 -2.3611
H -1.4222 -0.6886 -1.1172
H -2.4592 -0.4575 -3.3004

17
COC/C=C\C=C/F conformer 3, 0.45 kcal/mol
C 2.1583 -0.0039 -0.0071
O 1.3039 0.5422 0.9759
C 0.5279 1.6099 0.4747
C -0.5242 1.2336 -0.5360
C -1.2312 0.0946 -0.5968
C -1.1226 -1.0287 0.3180
C -1.8505 -2.1385 0.2047
F -2.7408 -2.3051 -0.7884
H 1.5927 -0.4563 -0.8249
H 2.7585 -0.7660 0.4806
H 2.8182 0.7667 -0.4168
H 0.0571 2.0678 1.3462
H 1.1881 2.3632 0.0286
H -0.7378 1.9939 -1.2780
H -1.9598 -0.0061 -1.3906
H -0.4275 -0.9793 1.1417
H -1.8103 -2.9880 0.8679

17
COC/C=C\C=C/F conformer 4, 0.69 kcal/mol
C 1.4083 -1.9608 1.1971
O 0.6887 -0.9159 0.5843
C -0.0852 -1.3960 -0.4866
C -0.8687 -0.3300 -1.1770
C -0.9643 0.9850 -0.9312
C -0.3030 1.7510 0.1117
C -0.4759 3.0622 0.2665
F -1.2851 3.7751 -0.5390
H 0.7324 -2.7240 1.5941
H 1.9779 -1.5270 2.0135
H 2.0950 -2.4336 0.4889
H 0.5651 -1.8889 -1.2236
H -0.7816 -2.1668 -0.1254
H -1.4464 -0.7161 -2.0096
H -1.6113 1.5549 -1.5855
H 0.3617 1.2573 0.8001
H -0.0078 3.6734 1.0216

**COP(=O)(OC)OCCCS**

1: C1-O2-P3-O4 43°; O2-P3-O5-C6 170°; O2-P3-O7-C8 -79°; P3-O7-C8-C9 160°; O7-C8-C9-C10 -56°, 0.00
2: C1-O2-P3-O4 45°; O2-P3-O5-C6 -77°; O2-P3-O7-C8 159°; P3-O7-C8-C9 78°; O7-C8-C9-C10 51°, 0.26
3: C1-O2-P3-O4 54°; O2-P3-O5-C6 167°; O2-P3-O7-C8 54°; P3-O7-C8-C9 168°; O7-C8-C9-C10 -58°, 0.83
4: C1-O2-P3-O4 -43°; O2-P3-O5-C6 81°; O2-P3-O7-C8 -171°; P3-O7-C8-C9 155°; O7-C8-C9-C10 -65°, 1.37

**C[C@H](c1ccncc1)[C@H]1CC[C@@H]2NCCCCC[C@H]2C1**

1: C1-C2-C3-C4 118°; C1-C2-C9-C10 -178°; C2 on C9 equatorial; N13 on C12 equatorial; C18 on C19 equatorial, 0.00
2: C1-C2-C3-C4 -45°; C1-C2-C9-C10 63°; C2 on C9 equatorial; N13 on C12 equatorial; C18 on C19 equatorial, 0.59
3: C1-C2-C3-C4 -29°; C1-C2-C9-C10 -67°; C2 on C9 equatorial; N13 on C12 equatorial; C18 on C19 equatorial, 0.91
4: C1-C2-C3-C4 -63°; C1-C2-C9-C10 -179°; C2 on C9 equatorial; N13 on C12 equatorial; C18 on C19 equatorial, 0.99
5: C1-C2-C3-C4 -44°; C1-C2-C9-C10 64°; C2 on C9 equatorial; N13 on C12 equatorial; C18 on C19 equatorial, 1.57

**N#CCOC(=O)OCC(=O)O**

1: C2-C3-O4-C5 -79°; C3-O4-C5-O6 -1°; O4-C5-O7-C8 174°; C5-O7-C8-C9 -73°; O7-C8-C9-O10 -2°, 0.00
2: C2-C3-O4-C5 79°; C3-O4-C5-O6 2°; O4-C5-O7-C8 175°; C5-O7-C8-C9 -74°; O7-C8-C9-O10 0°, 0.75
3: C2-C3-O4-C5 -76°; C3-O4-C5-O6 -3°; O4-C5-O7-C8 -176°; C5-O7-C8-C9 70°; O7-C8-C9-O10 -173°, 1.08
4: C2-C3-O4-C5 -79°; C3-O4-C5-O6 -2°; O4-C5-O7-C8 178°; C5-O7-C8-C9 -71°; O7-C8-C9-O10 171°, 1.19
5: C2-C3-O4-C5 -179°; C3-O4-C5-O6 1°; O4-C5-O7-C8 178°; C5-O7-C8-C9 -71°; O7-C8-C9-O10 171°, 1.57

16
N#CCOC(=O)OCC(=O)O conformer 1, 0.00 kcal/mol
N -0.4974 1.9223 -3.7973
C -0.7297 2.0285 -2.6708
C -1.0239 2.1923 -1.2417
O 0.0631 1.7548 -0.4343
C 0.1267 0.4231 -0.2998
O -0.6358 -0.3673 -0.7795
O 1.1946 0.1430 0.4455
C 1.3057 -1.2300 0.7742
C 0.2647 -1.6171 1.8004
O -0.5242 -0.8697 2.3025
O 0.3609 -2.9263 2.0822
H -1.1496 3.2463 -1.0174
H -1.9293 1.6433 -0.9954
H 2.2969 -1.3619 1.1978
H 1.1961 -1.8596 -0.1060
H -0.3188 -3.1216 2.7396

16
N#CCOC(=O)OCC(=O)O conformer 2, 0.75 kcal/mol
N -0.2505 1.9702 3.2472
C -0.5829 0.9135 2.9203
C -1.0295 -0.4339 2.5463
O -1.4001 -0.5026 1.1741
C -0.3573 -0.6053 0.3387
O 0.7952 -0.6740 0.6600
O -0.8403 -0.6524 -0.9019
C 0.1622 -0.6469 -1.9021
C 0.7797 0.7273 -2.0300
O 0.4724 1.6870 -1.3857
O 1.7214 0.7176 -2.9884
H -1.9266 -0.6820 3.1039
H -0.2390 -1.1468 2.7672
H -0.3346 -0.9082 -2.8317
H 0.9427 -1.3734 -1.6868
H 2.0873 1.6100 -3.0310

16
N#CCOC(=O)OCC(=O)O conformer 3, 1.08 kcal/mol
N 2.6704 2.2501 0.8572
C 1.8304 2.2936 0.0656
C 0.7614 2.3751 -0.9372
O -0.4099 1.6952 -0.5001
C -0.3207 0.3611 -0.5952
O 0.6055 -0.2475 -1.0521
O -1.4438 -0.1559 -0.1059
C -1.4463 -1.5779 -0.0726
C -0.5095 -2.1713 0.9567
O -0.3016 -3.3507 1.0226
O 0.0148 -1.2576 1.7805
H 0.4665 3.4109 -1.0682
H 1.1191 1.9622 -1.8770
H -1.1815 -1.9955 -1.0401
H -2.4616 -1.8628 0.1853
H 0.6068 -1.7290 2.3806

16
N#CCOC(=O)OCC(=O)O conformer 4, 1.19 kcal/mol
N -0.1685 0.5876 -4.1697
C 0.4411 0.8180 -3.2161
C 1.2395 1.1131 -2.0200
O 1.2789 -0.0003 -1.1342
C 0.1679 -0.1390 -0.3970
O -0.7840 0.5894 -0.4195
O 0.3154 -1.2240 0.3583
C -0.7799 -1.4551 1.2358
C -0.8792 -0.4673 2.3766
O -1.8289 -0.4281 3.1076
O 0.2049 0.3107 2.5015
H 0.8283 1.9867 -1.5205
H 2.2696 1.2935 -2.3090
H -0.6156 -2.4434 1.6551
H -1.7242 -1.4364 0.6987
H 0.0347 0.8943 3.2521

**C[Si](C)(C)C(CO)CO**

1: C1-Si2-C5-C6 164°; Si2-C5-C6-O7 52°; C5-C6-O7-H22 53°; Si2-C5-C8-O9 -70°; C5-C8-O9-H25 -172°; hydrogen bond O7-H···O9 2.06 Å, 0.00
2: C1-Si2-C5-C6 179°; Si2-C5-C6-O7 161°; C5-C6-O7-H22 46°; Si2-C5-C8-O9 -176°; C5-C8-O9-H25 -174°; hydrogen bond O7-H···O9 1.98 Å, 0.02
3: C1-Si2-C5-C6 57°; Si2-C5-C6-O7 -175°; C5-C6-O7-H22 68°; Si2-C5-C8-O9 167°; C5-C8-O9-H25 50°; hydrogen bond O9-H···O7 2.01 Å, 0.11
4: C1-Si2-C5-C6 -42°; Si2-C5-C6-O7 -168°; C5-C6-O7-H22 -173°; Si2-C5-C8-O9 -55°; C5-C8-O9-H25 -171°, 1.06
5: C1-Si2-C5-C6 157°; Si2-C5-C6-O7 54°; C5-C6-O7-H22 167°; Si2-C5-C8-O9 171°; C5-C8-O9-H25 -64°, 1.29